## Geometry (computed, isolated molecules, Å, at the energy minimum)

### C/N=C(/CN)CC#N, C5H9N3

Rotational constants (GHz): 2.443, 1.598, 1.100

17
C5H9N3
N 1.79 1.70 -0.21
H 2.16 2.58 0.10
H 1.53 0.69 1.68
C 0.97 1.08 0.83
C -0.76 0.33 -0.90
C -2.13 0.52 -0.42
H 2.59 1.11 -0.42
H 0.28 1.84 1.20
C -0.49 -2.30 0.16
H -1.55 -2.05 0.13
N 0.32 -1.22 0.72
H -0.36 -3.19 0.77
C 0.17 -0.05 0.25
H -0.40 1.26 -1.35
H -0.16 -2.53 -0.86
N -3.20 0.67 -0.01
H -0.76 -0.44 -1.67

### C/N=C(/CN)CC(=O)O, C5H10N2O2

Rotational constants (GHz): 1.936, 1.398, 0.889

19
C5H10N2O2
H 2.31 0.41 1.18
N 1.44 0.62 1.66
O -0.56 2.35 0.95
H 0.30 1.95 1.20
C -0.09 0.73 -0.78
H -0.47 0.53 -1.78
N -0.19 -1.73 -0.44
C -1.03 1.75 -0.14
H -1.60 -1.35 -1.97
H 0.83 -1.45 1.75
H 0.06 -1.58 -2.53
C -0.68 -1.91 -1.80
H -0.41 -0.22 2.05
H 1.67 0.70 2.64
H 0.90 1.18 -0.87
H -0.88 -2.96 -1.96
O -2.11 2.00 -0.60
C 0.47 -0.46 1.45
C 0.04 -0.56 0.00

### C/N=C(\CN)CC(C)=O, C6H12N2O

Rotational constants (GHz): 2.439, 1.086, 0.882

21
C6H12N2O
C 0.18 0.88 0.71
C -0.41 0.37 -0.58
H -0.46 1.23 -3.68
H -2.12 -2.14 0.80
H 0.55 1.89 0.54
N -0.16 1.03 -1.64
N -1.36 -1.47 0.79
H 2.86 -0.13 2.70
C 2.13 0.60 2.34
H -0.51 -1.97 1.01
C 1.32 0.02 1.22
C -1.25 -0.89 -0.55
H -1.80 0.44 -2.85
C -0.71 0.54 -2.89
H -0.84 -1.58 -1.29
O 1.57 -1.07 0.75
H 2.65 1.50 2.00
H -0.57 0.91 1.50
H -0.30 -0.44 -3.15
H -2.25 -0.62 -0.89
H 1.47 0.90 3.16